**Computed torsional profiles (gas phase, the rest relaxed at each angle, atoms numbered as in the SMILES, hydrogens last, ±0.4 kJ/mol)**

O=C(O)[C@@H]1CCN1

O1-C2-C4-C5 angle (degrees)	relative energy (kJ/mol)
-150	29.6
-120	10.0
-90	0.0
-60	5.4
-30	20.2
0	33.9
30	38.3
60	39.8
90	37.3
120	34.6
150	34.7
180	36.2

N#Cc1ccc([C@@H]2CCCO2)cc1

C5-C6-C7-C8 angle (degrees)	relative energy (kJ/mol)
-150	9.2
-120	3.1
-90	0.1
-60	1.0
-30	4.5
0	8.8
30	9.5
60	3.0
90	0.0
120	1.1
150	4.2
180	8.7

CN(C)C1=C[C@@H](CCl)C1

C5-C6-C7-Cl8 angle (degrees)	relative energy (kJ/mol)
-150	13.9
-120	19.4
-90	6.6
-60	3.8
-30	18.3
0	23.4
30	9.6
60	5.4
90	18.8
120	22.9
150	5.3
180	0.7

ClCCC1CCC1

Cl1-C2-C3-C4 angle (degrees)	relative energy (kJ/mol)
-150	7.2
-120	15.2
-90	6.1
-60	0.0
-30	11.6
0	22.4
30	11.6
60	0.0
90	6.1
120	15.2
150	7.2
180	0.8

C[S@@](=O)CN=C=N

C1-S2-C4-N5 angle (degrees)	relative energy (kJ/mol)
-150	17.8
-120	21.4
-90	8.7
-60	0.0
-30	13.7
0	27.4
30	24.1
60	15.1
90	16.5
120	25.7
150	21.9
180	14.0

CC1(c2ccc(N)cc2)OCCO1

C1-C2-C3-C4 angle (degrees)	relative energy (kJ/mol)
-150	11.3
-120	3.1
-90	0.0
-60	3.4
-30	12.3
0	14.8
30	12.3
60	3.4
90	0.0
120	3.1
150	11.3
180	14.8